Computed conformers (gas phase, atoms numbered as in the SMILES, hydrogens last, machine-learned potential, ±0.4 kJ/mol)

**OCc1nnccc1O[C@H]1Cc2cnoc2CN1**

conformer: shape | energy above the lowest (kJ/mol)
1: H19-O1-C2-C3 -1°; O1-C2-C3-N4 0°; C7-C8-O9-C10 -13°; C8-O9-C10-C11 170°; hydrogen bond O1-H···N4 1.99 Å | 0.0
2: H19-O1-C2-C3 1°; O1-C2-C3-N4 0°; C7-C8-O9-C10 4°; C8-O9-C10-C11 163°; hydrogen bond O1-H···N4 1.98 Å | 3.6
3: H19-O1-C2-C3 1°; O1-C2-C3-N4 0°; C7-C8-O9-C10 3°; C8-O9-C10-C11 167°; hydrogen bond O1-H···N4 1.99 Å | 6.0

**C[C@H]1C[C@H]2CCCO[C@]2(/C=N/[C@@H]2CN(C=O)C(C)(C)N2)CS1**

1: O8-C9-C10-N11 130°; C10-N11-C12-C13 -114°; C13-N14-C15-O16 179°; C1 on C2 equatorial; C5 on C4 equatorial; O8 on C9 equatorial; C10 on C9 axial; C3 on C4 equatorial; C10 on C9 axial; C21 on C9 equatorial | 0.0
2: O8-C9-C10-N11 113°; C10-N11-C12-C13 -121°; C13-N14-C15-O16 178°; C1 on C2 equatorial; C5 on C4 equatorial; O8 on C9 equatorial; C10 on C9 axial; C3 on C4 equatorial; C10 on C9 axial; C21 on C9 equatorial | 1.4
3: O8-C9-C10-N11 115°; C10-N11-C12-C13 -114°; C13-N14-C15-O16 -3°; C1 on C2 equatorial; C5 on C4 equatorial; O8 on C9 equatorial; C10 on C9 axial; C3 on C4 equatorial; C10 on C9 axial; C21 on C9 equatorial | 3.2
4: O8-C9-C10-N11 -20°; C10-N11-C12-C13 -118°; C13-N14-C15-O16 178°; C1 on C2 equatorial; C5 on C4 equatorial; O8 on C9 equatorial; C10 on C9 axial; C3 on C4 equatorial; C10 on C9 axial; C21 on C9 equatorial | 12.6
5: O8-C9-C10-N11 -11°; C10-N11-C12-C13 -112°; C13-N14-C15-O16 -3°; C1 on C2 equatorial; C5 on C4 equatorial; O8 on C9 equatorial; C10 on C9 axial; C3 on C4 equatorial; C10 on C9 axial; C21 on C9 equatorial | 12.7

**C[C@H]1C[C@H]2CCCO[C@@]2(/C=N/[C@@H]2CN(C=O)C(C)(C)N2)CS1**

1: O8-C9-C10-N11 -151°; C10-N11-C12-C13 -124°; C13-N14-C15-O16 179°; C1 on C2 equatorial; C5 on C4 equatorial; O8 on C9 axial; C10 on C9 equatorial; C3 on C4 axial; C10 on C9 axial; C21 on C9 equatorial | 0.0
2: O8-C9-C10-N11 -149°; C10-N11-C12-C13 -119°; C13-N14-C15-O16 178°; C1 on C2 equatorial; C5 on C4 equatorial; O8 on C9 axial; C10 on C9 equatorial; C3 on C4 axial; C10 on C9 axial; C21 on C9 equatorial | 0.0
3: O8-C9-C10-N11 18°; C10-N11-C12-C13 -121°; C13-N14-C15-O16 -3°; C1 on C2 equatorial; C5 on C4 equatorial; O8 on C9 axial; C10 on C9 equatorial; C3 on C4 axial; C10 on C9 axial; C21 on C9 equatorial | 10.1
4: O8-C9-C10-N11 -144°; C10-N11-C12-C13 -132°; C13-N14-C15-O16 178° | 10.6

**C[C@H]1C[C@@H]2CCCO[C@]2(/C=N/[C@H]2CN(C=O)C(C)(C)N2)CS1**

1: O8-C9-C10-N11 144°; C10-N11-C12-C13 132°; C13-N14-C15-O16 -178° | 0.0
2: O8-C9-C10-N11 146°; C10-N11-C12-C13 131°; C13-N14-C15-O16 3° | 0.5
3: O8-C9-C10-N11 7°; C10-N11-C12-C13 130°; C13-N14-C15-O16 -178° | 5.8
4: O8-C9-C10-N11 -3°; C10-N11-C12-C13 -120°; C13-N14-C15-O16 -180° | 11.1
5: O8-C9-C10-N11 139°; C10-N11-C12-C13 127°; C13-N14-C15-O16 -178° | 14.3

**C[C@H]1C[C@@H]2CCCO[C@]2(/C=N\[C@H]2CN(C=O)C(C)(C)N2)CS1**

1: O8-C9-C10-N11 40°; C10-N11-C12-C13 156°; C13-N14-C15-O16 -179°; C1 on C2 equatorial; C5 on C4 axial; O8 on C9 equatorial; C10 on C9 axial; C3 on C4 equatorial; C10 on C9 equatorial; C21 on C9 axial; hydrogen bond N20-H···O8 2.30 Å | 0.0
2: O8-C9-C10-N11 15°; C10-N11-C12-C13 69°; C13-N14-C15-O16 -3°; C1 on C2 equatorial; C5 on C4 axial; O8 on C9 equatorial; C10 on C9 axial; C3 on C4 equatorial; C10 on C9 equatorial; C21 on C9 axial | 4.6
3: O8-C9-C10-N11 -60°; C10-N11-C12-C13 148°; C13-N14-C15-O16 -1°; C1 on C2 equatorial; C5 on C4 axial; O8 on C9 equatorial; C10 on C9 axial; C3 on C4 equatorial; C10 on C9 equatorial; C21 on C9 axial | 4.7
4: O8-C9-C10-N11 -44°; C10-N11-C12-C13 120°; C13-N14-C15-O16 -178° | 12.9
5: O8-C9-C10-N11 -47°; C10-N11-C12-C13 141°; C13-N14-C15-O16 3° | 16.6

**O=C(O)Cc1cccc(CO)c1**

1: O1-C2-O3-H13 2°; O1-C2-C4-C5 -90°; C2-C4-C5-C6 -109°; C8-C9-C10-O11 -44°; C9-C10-O11-H21 -58° | 0.0
2: O1-C2-O3-H13 1°; O1-C2-C4-C5 -95°; C2-C4-C5-C6 82°; C8-C9-C10-O11 -141°; C9-C10-O11-H21 57° | 0.1
3: O1-C2-O3-H13 -1°; O1-C2-C4-C5 99°; C2-C4-C5-C6 -74°; C8-C9-C10-O11 -124°; C9-C10-O11-H21 55° | 0.2
4: O1-C2-O3-H13 -2°; O1-C2-C4-C5 98°; C2-C4-C5-C6 -82°; C8-C9-C10-O11 27°; C9-C10-O11-H21 -174° | 4.2
5: O1-C2-O3-H13 0°; O1-C2-C4-C5 1°; C2-C4-C5-C6 -88°; C8-C9-C10-O11 -151°; C9-C10-O11-H21 -170° | 5.1